Geometry (computed, gas phase, Å, at the energy minimum):

C=CC(=O)CBr, C4H5BrO

Rotational constants (GHz): 4.918, 1.184, 1.020

11
C=CC(=O)CBr C4H5BrO
H -0.08 0.62 -2.51
H -0.63 -1.23 0.72
Br 0.62 -1.73 -2.04
C 0.14 0.52 -0.38
H -1.38 -0.30 -1.68
C 0.25 0.16 2.04
C -0.32 -0.06 -1.70
C -0.13 -0.28 0.84
H 0.06 -0.41 2.94
H 0.77 1.11 2.13
O 0.68 1.60 -0.35

C=CC(=O)CC(N)=O, C5H7NO2

Rotational constants (GHz): 2.876, 1.749, 1.247

15
C=CC(=O)CC(N)=O C5H7NO2
H -1.86 2.41 1.24
C -0.57 0.09 -0.98
C -1.42 1.49 0.88
H -1.11 0.77 1.63
H -0.24 -1.97 -0.68
H -1.51 2.03 -1.16
O 1.22 -0.79 1.81
N 2.13 -0.83 -0.27
C -0.27 -1.08 -0.06
C -1.24 1.28 -0.42
H 3.04 -0.60 0.09
C 1.09 -0.88 0.60
H 1.95 -0.76 -1.26
O -0.21 0.06 -2.14
H -1.00 -1.20 0.73

C=CC(=O)CC1CCC1, C8H12O

Rotational constants (GHz): 3.862, 0.852, 0.749

21
C=CC(=O)CC1CCC1 C8H12O
C -0.22 -1.78 0.74
C 0.00 -2.88 -0.32
C -0.69 3.49 0.02
O 0.90 0.93 1.93
H 0.91 -3.44 -0.11
C 0.10 0.62 -0.30
C 0.35 1.42 0.96
H -0.81 -3.58 -0.51
H 0.60 1.13 -1.13
H -0.98 4.52 0.12
H -0.97 0.66 -0.53
C 0.56 -0.81 -0.19
H -0.67 -1.49 -1.86
H 0.12 3.33 1.96
H 1.61 -0.85 0.07
H 0.15 -1.92 1.74
H -1.28 -1.49 0.79
H 1.04 -1.93 -2.10
H -0.90 3.01 -0.93
C -0.09 2.84 1.02
C 0.26 -1.77 -1.36

C=CC(=O)CCC(C)=O, C7H10O2

Rotational constants (GHz): 3.512, 0.910, 0.864

19
C=CC(=O)CCC(C)=O C7H10O2
C 2.66 1.59 -0.07
H 1.72 -1.05 -1.19
C -1.24 0.23 0.01
C 1.78 0.44 0.31
H -3.97 -1.60 1.10
O 1.65 0.06 1.45
C -0.26 -0.86 -0.37
H 2.02 2.41 -0.42
H -0.10 -1.49 0.51
H -2.35 -2.24 0.49
H 3.24 1.92 0.79
H 3.32 1.32 -0.89
H -3.21 0.71 0.76
C 1.06 -0.26 -0.83
C -2.57 -0.13 0.53
H -0.71 -1.48 -1.14
H 0.90 0.43 -1.65
O -0.95 1.41 -0.12
C -2.99 -1.39 0.72